**Computed electron affinities of radicals (isolated molecules, 298.15 K, from a machine-learned potential, ±2 kJ/mol)**

radical	anion	electron affinity (kJ/mol)
[O]C(=O)c1ccnc(C(F)(F)F)c1	O=C([O-])c1ccnc(C(F)(F)F)c1	411.4